## Calculated bond lengths and angles (isolated molecules, atoms numbered as in the SMILES, hydrogens last)

### C=C[C@@H](c1ccccc1)c1ccc(N)cc1

{"bond": "C1=C2", "length_angstrom": 1.332}
{"bond": "C2-C3", "length_angstrom": 1.509}
{"bond": "C3-C4", "length_angstrom": 1.516}
{"bond": "C4:C5", "length_angstrom": 1.395}
{"bond": "C5:C6", "length_angstrom": 1.390}
{"bond": "C6:C7", "length_angstrom": 1.391}
{"bond": "C7:C8", "length_angstrom": 1.390}
{"bond": "C8:C9", "length_angstrom": 1.391}
{"bond": "C3-C10", "length_angstrom": 1.516}
{"bond": "C10:C11", "length_angstrom": 1.392}
{"bond": "C11:C12", "length_angstrom": 1.390}
{"bond": "C12:C13", "length_angstrom": 1.394}
{"bond": "C13-N14", "length_angstrom": 1.398}
{"bond": "C13:C15", "length_angstrom": 1.397}
{"bond": "C15:C16", "length_angstrom": 1.386}
{"bond": "C9:C4", "length_angstrom": 1.393}
{"bond": "C16:C10", "length_angstrom": 1.395}

{"angle": "C1-C2-C3", "value_degrees": 126.1}
{"angle": "C2-C3-C4", "value_degrees": 112.5}
{"angle": "C2-C3-C10", "value_degrees": 111.5}
{"angle": "C4-C3-C10", "value_degrees": 112.7}
{"angle": "C3-C4-C5", "value_degrees": 119.4}
{"angle": "C3-C4-C9", "value_degrees": 121.9}
{"angle": "C5-C4-C9", "value_degrees": 118.7}
{"angle": "C4-C5-C6", "value_degrees": 120.9}
{"angle": "C5-C6-C7", "value_degrees": 120.0}
{"angle": "C6-C7-C8", "value_degrees": 119.5}
{"angle": "C7-C8-C9", "value_degrees": 120.3}
{"angle": "C8-C9-C4", "value_degrees": 120.6}
{"angle": "C3-C10-C11", "value_degrees": 122.4}
{"angle": "C3-C10-C16", "value_degrees": 119.8}

### C=CCC[P@@H]C(F)(F)F

{"bond": "C1=C2", "length_angstrom": 1.332}
{"bond": "C2-C3", "length_angstrom": 1.497}
{"bond": "C3-C4", "length_angstrom": 1.533}
{"bond": "C4-P5", "length_angstrom": 1.848}
{"bond": "P5-C6", "length_angstrom": 1.871}
{"bond": "C6-F7", "length_angstrom": 1.343}
{"bond": "C6-F8", "length_angstrom": 1.340}
{"bond": "C6-F9", "length_angstrom": 1.343}

{"angle": "C1-C2-C3", "value_degrees": 124.3}
{"angle": "C2-C3-C4", "value_degrees": 112.2}
{"angle": "C3-C4-P5", "value_degrees": 111.0}
{"angle": "C4-P5-C6", "value_degrees": 96.9}
{"angle": "P5-C6-F7", "value_degrees": 114.7}
{"angle": "P5-C6-F8", "value_degrees": 110.6}
{"angle": "P5-C6-F9", "value_degrees": 110.5}
{"angle": "F7-C6-F8", "value_degrees": 106.8}
{"angle": "F7-C6-F9", "value_degrees": 106.5}
{"angle": "F8-C6-F9", "value_degrees": 107.3}